Electron affinities of radicals, computed (gas phase, 298.15 K, ±2 kJ/mol)

radical                            anion                               electron affinity (kJ/mol)
CC#Cc1ccc(CC[O])cc1                CC#Cc1ccc(CC[O-])cc1                206
CC(N)C[CH]C(N)=O                   CC(N)C[CH-]C(N)=O                   162
CC(N)CCC([NH])=O                   CC(N)CCC([NH-])=O                   285
[CH2]C(=O)OC(CC#CC)OC(F)(F)F       [CH2-]C(=O)OC(CC#CC)OC(F)(F)F       224
[CH2]C(=O)N1CC(C(C)C)CC1=O         [CH2-]C(=O)N1CC(C(C)C)CC1=O         190
CC(=O)N1CC(C(C)C)[CH]C1=O          CC(=O)N1CC(C(C)C)[CH-]C1=O          210
CC(C)C1CCCCC1[O]                   CC(C)C1CCCCC1[O-]                   199
[C]#CCC(=O)NCC(N)=O                [C-]#CCC(=O)NCC(N)=O                359
C#C[CH]C(=O)NCC(N)=O               C#C[CH-]C(=O)NCC(N)=O               230
C#CCC(=O)[N]CC(N)=O                C#CCC(=O)[N-]CC(N)=O                336
C#CCC(=O)N[CH]C(N)=O               C#CCC(=O)N[CH-]C(N)=O               156
C#CCC(=O)NCC([NH])=O               C#CCC(=O)NCC([NH-])=O               329
CC[C](N)C(=O)NC                    CC[C-](N)C(=O)NC                    86
CCC([NH])C(=O)NC                   CCC([NH-])C(=O)NC                   149
CCC(N)C(=O)[N]C                    CCC(N)C(=O)[N-]C                    272
[CH2]C(=O)OC(=C)C=Cc1ccncc1        C=C(C=Cc1ccncc1)OC([CH2-])=O        227
[CH2]S(=O)(=O)C1CN(Cc2ccccc2)CCO1  [CH2-]S(=O)(=O)C1CN(Cc2ccccc2)CCO1  224
CS(=O)(=O)[C]1CN(Cc2ccccc2)CCO1    CS(=O)(=O)[C-]1CN(Cc2ccccc2)CCO1    175
C=CC(CF)SC=C[N]C(C)=O              C=CC(CF)SC=C[N-]C(C)=O              256
[CH2]C(=O)NC=CSC(C=C)CF            C=CC(CF)SC=CNC([CH2-])=O            220